## Computed reaction enthalpies from bond strengths (isolated molecules, 298.15 K, bond dissociation enthalpies in kJ/mol, machine-learned potential, ±1.8 kJ/mol)

C=CCC=C + hydrogen peroxide (OO) → allyl alcohol (C=CCO) + vinyl alcohol (C=CO): ΔH -222.3 kJ/mol
  broken: C-C in C=CCC=C 358.2, O-O in hydrogen peroxide (OO) 209.5
  formed: C-O in allyl alcohol (C=CCO) 331.2, C-O in vinyl alcohol (C=CO) 458.8